Computed forces (±0.00018 hartree/bohr), one bond to hydrogen stretched or pressed. Atoms in the order of the SMILES, hydrogens last

molecule,bond,relaxed length (bohr),length (bohr),"force on H, away from its neighbour (hartree/bohr)",energy above the relaxed shape (hartree)
N[C@H](S)Cc1ccc(F)cc1,C4–H17,2.059,2.675,-0.0859,0.0358